Conformers, calculated (gas phase, atoms numbered as in the SMILES, hydrogens last, from a machine-learned potential, ±0.1 kcal/mol):

**O=C(O)/C=C\OCS**

| conformer | shape | energy above the lowest (kcal/mol) |
| --- | --- | --- |
| 1 | O1-C2-O3-H9 0°; O1-C2-C4-C5 2°; C4-C5-O6-C7 180°; C5-O6-C7-S8 -67°; O6-C7-S8-H14 -67° | 0.00 |
| 2 | O1-C2-O3-H9 0°; O1-C2-C4-C5 -179°; C4-C5-O6-C7 -179°; C5-O6-C7-S8 69°; O6-C7-S8-H14 67° | 0.33 |
| 3 | O1-C2-O3-H9 0°; O1-C2-C4-C5 7°; C4-C5-O6-C7 10°; C5-O6-C7-S8 73°; O6-C7-S8-H14 -97° | 0.58 |
| 4 | O1-C2-O3-H9 180°; O1-C2-C4-C5 180°; C4-C5-O6-C7 178°; C5-O6-C7-S8 67°; O6-C7-S8-H14 70° | 0.65 |
| 5 | O1-C2-O3-H9 -180°; O1-C2-C4-C5 -178°; C4-C5-O6-C7 -157°; C5-O6-C7-S8 78°; O6-C7-S8-H14 -79° | 1.32 |

**O=C(O)/C=C\OCc1ccc(Cl)cc1**

| conformer | shape | energy above the lowest (kcal/mol) |
| --- | --- | --- |
| 1 | O1-C2-O3-H15 0°; O1-C2-C4-C5 -177°; C4-C5-O6-C7 -165°; C5-O6-C7-C8 72°; O6-C7-C8-C9 32° | 0.00 |
| 2 | O1-C2-O3-H15 -179°; O1-C2-C4-C5 -179°; C4-C5-O6-C7 166°; C5-O6-C7-C8 -66°; O6-C7-C8-C9 130° | 0.09 |
| 3 | O1-C2-O3-H15 179°; O1-C2-C4-C5 179°; C4-C5-O6-C7 -180°; C5-O6-C7-C8 65°; O6-C7-C8-C9 50° | 0.12 |
| 4 | O1-C2-O3-H15 1°; O1-C2-C4-C5 21°; C4-C5-O6-C7 17°; C5-O6-C7-C8 62°; O6-C7-C8-C9 -139° | 0.29 |
| 5 | O1-C2-O3-H15 180°; O1-C2-C4-C5 180°; C4-C5-O6-C7 -172°; C5-O6-C7-C8 179°; O6-C7-C8-C9 97° | 0.66 |

**O=C(O)/C=C/OCc1ccccc1**

| conformer | shape | energy above the lowest (kcal/mol) |
| --- | --- | --- |
| 1 | O1-C2-O3-H14 0°; O1-C2-C4-C5 1°; C4-C5-O6-C7 -2°; C5-O6-C7-C8 74°; O6-C7-C8-C9 37° | 0.00 |
| 2 | O1-C2-O3-H14 0°; O1-C2-C4-C5 0°; C4-C5-O6-C7 -1°; C5-O6-C7-C8 -179°; O6-C7-C8-C9 -130° | 0.15 |
| 3 | O1-C2-O3-H14 0°; O1-C2-C4-C5 179°; C4-C5-O6-C7 1°; C5-O6-C7-C8 -74°; O6-C7-C8-C9 144° | 0.35 |
| 4 | O1-C2-O3-H14 0°; O1-C2-C4-C5 179°; C4-C5-O6-C7 0°; C5-O6-C7-C8 178°; O6-C7-C8-C9 -52° | 0.46 |
| 5 | O1-C2-O3-H14 0°; O1-C2-C4-C5 2°; C4-C5-O6-C7 -176°; C5-O6-C7-C8 67°; O6-C7-C8-C9 -125° | 1.25 |

**O=C(O)/C=C\OCc1ccccc1**

| conformer | shape | energy above the lowest (kcal/mol) |
| --- | --- | --- |
| 1 | O1-C2-O3-H14 179°; O1-C2-C4-C5 180°; C4-C5-O6-C7 -173°; C5-O6-C7-C8 66°; O6-C7-C8-C9 -130° | 0.00 |
| 2 | O1-C2-O3-H14 179°; O1-C2-C4-C5 179°; C4-C5-O6-C7 -166°; C5-O6-C7-C8 66°; O6-C7-C8-C9 50° | 0.00 |
| 3 | O1-C2-O3-H14 -179°; O1-C2-C4-C5 180°; C4-C5-O6-C7 -176°; C5-O6-C7-C8 -66°; O6-C7-C8-C9 127° | 0.05 |
| 4 | O1-C2-O3-H14 180°; O1-C2-C4-C5 -179°; C4-C5-O6-C7 171°; C5-O6-C7-C8 -180°; O6-C7-C8-C9 80° | 0.61 |

**O=C(O)C/C=C\OCC(F)(F)F**

| conformer | shape | energy above the lowest (kcal/mol) |
| --- | --- | --- |
| 1 | O1-C2-O3-H13 0°; O1-C2-C4-C5 9°; C2-C4-C5-C6 151°; C5-C6-O7-C8 -163°; C6-O7-C8-C9 86° | 0.00 |
| 2 | O1-C2-O3-H13 0°; O1-C2-C4-C5 -5°; C2-C4-C5-C6 -143°; C5-C6-O7-C8 -173°; C6-O7-C8-C9 88° | 0.09 |
| 3 | O1-C2-O3-H13 0°; O1-C2-C4-C5 -5°; C2-C4-C5-C6 -138°; C5-C6-O7-C8 -176°; C6-O7-C8-C9 89° | 0.12 |
| 4 | O1-C2-O3-H13 0°; O1-C2-C4-C5 -7°; C2-C4-C5-C6 -145°; C5-C6-O7-C8 161°; C6-O7-C8-C9 171° | 0.58 |

**O=C(O)C/C=C\OC[N+](=O)[O-]**

| conformer | shape | energy above the lowest (kcal/mol) |
| --- | --- | --- |
| 1 | O1-C2-O3-H12 0°; O1-C2-C4-C5 8°; C2-C4-C5-C6 148°; C5-C6-O7-C8 -139°; C6-O7-C8-N9 81° | 0.00 |
| 2 | O1-C2-O3-H12 1°; O1-C2-C4-C5 8°; C2-C4-C5-C6 145°; C5-C6-O7-C8 174°; C6-O7-C8-N9 -80° | 0.22 |
| 3 | O1-C2-O3-H12 1°; O1-C2-C4-C5 14°; C2-C4-C5-C6 -69°; C5-C6-O7-C8 123°; C6-O7-C8-N9 79° | 0.29 |
| 4 | O1-C2-O3-H12 179°; O1-C2-C4-C5 -122°; C2-C4-C5-C6 -109°; C5-C6-O7-C8 154°; C6-O7-C8-N9 -80°; hydrogen bond O3-H···O11 2.03 Å | 1.70 |
| 5 | O1-C2-O3-H12 0°; O1-C2-C4-C5 5°; C2-C4-C5-C6 133°; C5-C6-O7-C8 164°; C6-O7-C8-N9 -75° | 2.29 |